Enthalpies of isomers (calculated, gas phase, 298.15 K)

C10H10O2 (±0.9 kJ/mol):

{"isomer": "C#CC/C(O)=C/C(=O)CC#CC", "enthalpy_above_the_lowest_of_these_kj_per_mol": 0.0}
{"isomer": "C#CC/C(O)=C\\C(=O)CC#CC", "enthalpy_above_the_lowest_of_these_kj_per_mol": 35.6}

C9H8N2O2S2 (±3 kJ/mol):

{"isomer": "c1cc(O[C@H]2CCSS2)c2onnc2c1", "enthalpy_above_the_lowest_of_these_kj_per_mol": 0.0}
{"isomer": "N#Cc1ccc(CSSC[N+](=O)[O-])cc1", "enthalpy_above_the_lowest_of_these_kj_per_mol": 78.3}
{"isomer": "N#CCSSCc1ccc([N+](=O)[O-])cc1", "enthalpy_above_the_lowest_of_these_kj_per_mol": 81.1}

C6H11FO (±0.8 kJ/mol):

{"isomer": "O[C@H]1CC[C@@H](CF)C1", "enthalpy_above_the_lowest_of_these_kj_per_mol": 0.0}
{"isomer": "O[C@H]1CC[C@H](CF)C1", "enthalpy_above_the_lowest_of_these_kj_per_mol": 2.0}

C5H8O (±0.7 kJ/mol):

{"isomer": "C/C=C/CC=O", "enthalpy_above_the_lowest_of_these_kj_per_mol": 0.0}
{"isomer": "C/C=C\\CC=O", "enthalpy_above_the_lowest_of_these_kj_per_mol": 5.1}

C7H10O6S (±1 kJ/mol):

{"isomer": "CC(=O)O[C@H]1C[C@H](S(C)(=O)=O)C(=O)O1", "enthalpy_above_the_lowest_of_these_kj_per_mol": 0.0}
{"isomer": "CC(=O)O[C@H]1C[C@@H](S(C)(=O)=O)C(=O)O1", "enthalpy_above_the_lowest_of_these_kj_per_mol": 5.6}

C6H4F3NO (±0.9 kJ/mol):

{"isomer": "C#C[C@H]1NC(=O)[C@@H]1C(F)(F)F", "enthalpy_above_the_lowest_of_these_kj_per_mol": 0.0}
{"isomer": "C#C[C@H]1NC(=O)[C@H]1C(F)(F)F", "enthalpy_above_the_lowest_of_these_kj_per_mol": 7.6}